Reaction energies (calculated, gas phase, 298.15 K, machine-learned potential, ±0.02 eV)

reaction: type; ΔH (eV)
CC=CON=O + O = CC(O)CON=O: addition of water to the C=C bond; -0.439
CC=CON=O + Br = CC(Br)CON=O: addition of hydrogen bromide to the C=C bond; -0.689
CC=COS(C)(=O)=O + C = C=COS(C)(=O)=O + CC: exchange of groups with methane; 0.274
CC=COS(C)(=O)=O + BrBr = CC(Br)C(Br)OS(C)(=O)=O: addition of bromine to the C=C bond; -1.141
CC=CS + O = CCC(O)S: addition of water to the C=C bond; -0.475
CC=CS + ClCl = SC=CCCl + Cl: chlorination of a saturated carbon; -1.193
CCC=CC(=O)OC + Br = CCC(Br)CC(=O)OC: addition of hydrogen bromide to the C=C bond; -0.692
CCC=CC(=O)OC + Cl = CCC(Cl)CC(=O)OC: addition of hydrogen chloride to the C=C bond; -0.613
CCC=CC(N)=O + C = C=CC(N)=O + CCC: exchange of groups with methane; 0.257
CCC=CC(N)=O + BrBr = CCC(Br)C(Br)C(N)=O: addition of bromine to the C=C bond; -1.117
CCC=CCC + BrBr = CCC(Br)C(Br)CC: addition of bromine to the C=C bond; -1.311
CCC=CCC + C=CC=C = CCC1CC=CCC1CC: Diels-Alder reaction with 1,3-butadiene; -1.616